**Geometry and vibrations (computed, gas phase, Å, at the energy minimum)**

**CC(C)(C)C[C@@H](O)c1ccco1, C10H16O2**

28
CC(C)(C)C[C@@H](O)c1ccco1 C10H16O2
H -1.94 -0.27 3.57
C 2.67 0.87 -0.77
H -3.12 -0.26 -0.58
H 3.20 0.60 0.15
H -0.61 0.87 -1.86
C -2.06 -0.35 2.51
H -0.77 -1.39 -1.43
H 0.87 2.52 0.30
C -1.37 -0.94 0.51
H 1.40 -1.10 0.68
C -0.38 -1.52 -0.42
C 0.63 1.48 0.50
O -0.29 -2.94 -0.25
H -3.97 0.49 1.92
H 3.10 0.29 -1.59
C -2.60 -0.38 0.35
H 1.64 -1.47 -1.02
C -3.04 0.01 1.66
H 2.85 1.93 -0.96
H -0.01 -3.10 0.65
H 0.82 0.32 -2.75
C 1.17 0.60 -0.63
O -1.03 -0.93 1.83
H -0.45 1.39 0.62
H 1.10 1.21 1.46
C 1.01 -0.90 -0.32
C 0.48 0.96 -1.94
H 0.70 2.00 -2.20

Frequencies (harmonic, cm-1): 46, 75, 86, 142, 185, 199, 246, 267, 278, 290, 294, 329, 348, 378, 414, 423, 517, 527, 609, 667, 737, 752, 772, 824, 880, 898, 914, 935, 943, 952, 956, 962, 1019, 1029, 1053, 1064, 1093, 1106, 1169, 1183, 1218, 1236, 1270, 1284, 1293, 1318, 1361, 1383, 1400, 1402, 1423, 1426, 1430, 1480, 1486, 1494, 1494, 1513, 1517, 1526, 1549, 1646, 3018, 3022, 3024, 3031, 3068, 3097, 3098, 3098, 3102, 3104, 3107, 3123, 3256, 3268, 3292, 3820
Zero-point energy: 641.5 kJ/mol
Entropy at 298.15 K (vibrations below 60 cm^-1 counted as 60): 457.8 J/(mol K)
Rotational constants (GHz): 1.422, 0.678, 0.580

**CC(C)[C@@H](O)CB(O)O, C5H13BO3**

22
CC(C)[C@@H](O)CB(O)O C5H13BO3
H -0.20 -2.37 -2.14
O 1.07 3.62 -0.43
H -1.20 0.41 0.12
H 1.82 0.73 -0.15
H 0.15 1.94 2.07
C 0.00 -1.32 -0.26
C 0.79 1.11 -0.28
H -0.56 -0.51 2.14
O 0.33 2.79 1.64
C -0.17 0.08 0.31
H -0.67 -2.43 1.50
B 0.72 2.56 0.36
H 0.64 1.19 -1.35
C -0.28 -1.35 -1.76
O 0.06 0.09 1.73
H 1.04 -1.62 -0.08
H 1.03 4.44 0.07
H 0.42 -0.74 -2.32
H -0.83 -3.31 -0.00
H -1.29 -0.99 -1.97
C -0.91 -2.32 0.45
H -1.96 -2.01 0.36

Frequencies (harmonic, cm-1): 54, 72, 85, 146, 212, 232, 267, 318, 324, 358, 383, 409, 434, 475, 512, 575, 635, 776, 801, 824, 877, 926, 930, 974, 1006, 1037, 1072, 1127, 1132, 1153, 1189, 1201, 1255, 1291, 1325, 1351, 1391, 1395, 1410, 1419, 1424, 1450, 1459, 1493, 1507, 1512, 1529, 2972, 3021, 3023, 3031, 3036, 3096, 3104, 3106, 3111, 3133, 3717, 3849, 3854
Zero-point energy: 501.1 kJ/mol
Entropy at 298.15 K (vibrations below 60 cm^-1 counted as 60): 424.2 J/(mol K)
Rotational constants (GHz): 3.029, 0.847, 0.690

**CC(C)[C@@H](O)CC(C)(C)C, C9H20O**

30
CC(C)[C@@H](O)CC(C)(C)C C9H20O
C -1.52 -0.63 0.75
C -1.79 -1.93 1.51
C -2.45 -0.57 -0.45
H -2.84 0.50 2.03
H 0.29 0.91 -2.46
C -0.04 -0.64 0.33
H -1.67 1.50 1.19
H -2.26 -1.39 -1.15
H 3.85 -0.14 -0.58
H -1.14 -2.01 2.39
H 0.18 -1.56 -0.20
H 2.64 -0.71 -1.73
H 2.27 1.78 -2.29
C -1.81 0.54 1.69
H 3.36 2.29 -1.02
C 2.33 2.01 -1.23
C 0.43 0.51 -0.55
H 0.56 -0.64 1.25
H 1.70 2.88 -1.02
H -3.49 -0.64 -0.12
H -1.16 0.51 2.56
H -0.12 1.43 -0.29
H -1.60 -2.80 0.87
H 2.05 1.08 0.67
H 2.58 -1.24 -0.04
O 0.11 0.15 -1.90
H -2.82 -1.98 1.86
C 2.80 -0.39 -0.70
C 1.92 0.81 -0.38
H -2.33 0.36 -1.00

Frequencies (harmonic, cm-1): 36, 72, 103, 164, 216, 224, 233, 249, 266, 281, 283, 297, 303, 315, 362, 390, 400, 422, 480, 532, 625, 763, 834, 876, 926, 939, 950, 951, 958, 961, 978, 1014, 1044, 1064, 1074, 1130, 1156, 1191, 1212, 1242, 1278, 1292, 1318, 1338, 1351, 1366, 1394, 1400, 1405, 1406, 1425, 1430, 1442, 1470, 1486, 1486, 1491, 1494, 1502, 1511, 1514, 1516, 1521, 1522, 2992, 3016, 3020, 3021, 3023, 3025, 3031, 3041, 3070, 3093, 3094, 3099, 3100, 3103, 3106, 3109, 3115, 3122, 3123, 3842
Zero-point energy: 729.8 kJ/mol
Entropy at 298.15 K (vibrations below 60 cm^-1 counted as 60): 459.1 J/(mol K)
Rotational constants (GHz): 2.236, 0.693, 0.671